Calculated esterification with methanol with CO by substituent (isolated molecules, 298.15 K, from a machine-learned potential, ±3 kJ/mol)

substituent: molecule, product, reaction enthalpy (kJ/mol)
difluoromethyl: O=C(O)N(Cc1ccccc1)C(F)F, COC(=O)N(Cc1ccccc1)C(F)F + O, -21.8
chloro: O=C(O)N(Cl)Cc1ccccc1, COC(=O)N(Cl)Cc1ccccc1 + O, -20.0
trimethylsilyl: C[Si](C)(C)N(Cc1ccccc1)C(=O)O, COC(=O)N(Cc1ccccc1)[Si](C)(C)C + O, -18.6
2-oxopropyl: CC(=O)CN(Cc1ccccc1)C(=O)O, COC(=O)N(CC(C)=O)Cc1ccccc1 + O, -18.0
H: O=C(O)NCc1ccccc1, COC(=O)NCc1ccccc1 + O, -17.7
4-fluorophenyl: O=C(O)N(Cc1ccccc1)c1ccc(F)cc1, COC(=O)N(Cc1ccccc1)c1ccc(F)cc1 + O, -14.3